Distorted molecules, calculated positions (Å) and forces (eV/Å, ±0.009). Atoms in the order of the SMILES, hydrogens last

**C(=C\[C@H]1C[C@@H]1Oc1ccccc1)/c1ccco1**

Energy above the relaxed shape: 2.34 eV

atom,x (Å),y (Å),z (Å),Fx (eV/Å),Fy (eV/Å),Fz (eV/Å)
C1,-1.66,-0.70,-1.19,2.72,2.06,-1.72
C2,-1.66,0.25,-0.24,0.06,-0.44,-0.92
C3,-0.83,1.44,-0.24,1.20,0.55,-2.55
C4,-1.25,2.75,0.38,-2.67,-1.14,0.80
C5,-0.24,1.96,1.02,1.28,-0.22,0.09
O6,1.02,2.54,0.92,0.57,0.04,-0.18
C7,2.10,1.71,0.82,-0.41,-0.95,2.05
C8,2.00,0.28,0.84,-6.85,2.98,-1.06
C9,3.09,-0.42,0.75,0.06,-7.76,0.20
C10,4.31,0.06,0.85,5.76,2.27,-0.06
C11,4.48,1.45,0.94,0.03,0.97,0.58
C12,3.34,2.30,1.06,1.20,-1.91,-1.90
C13,-2.34,-1.89,-1.28,-3.08,-1.18,3.48
C14,-2.43,-2.97,-2.06,2.19,0.75,-2.69
C15,-3.37,-3.79,-1.53,-3.67,-5.66,-0.72
C16,-3.92,-3.24,-0.41,1.08,-1.21,-1.53
O17,-3.31,-2.13,-0.17,2.15,3.36,-0.58
H18,-0.97,-0.57,-2.07,-0.59,0.05,0.94
H19,-2.32,0.12,0.55,-1.02,-0.15,1.44
H20,-0.20,1.58,-1.19,-0.75,-0.34,1.67
H21,-2.23,2.78,0.82,-0.03,-0.11,0.14
H22,-1.02,3.63,-0.09,0.89,1.72,-1.08
H23,-0.43,1.43,1.93,-0.08,-0.13,0.34
H24,0.88,-0.19,0.73,3.11,1.03,0.34
H25,2.98,-1.60,0.73,0.19,2.48,-0.08
H26,5.30,-0.52,0.84,-1.95,0.49,-0.07
H27,5.50,1.92,0.94,-1.14,-0.63,0.12
H28,3.43,3.35,0.99,0.08,0.95,0.37
H29,-1.86,-3.11,-3.01,-0.60,0.07,1.10
H30,-3.77,-4.82,-1.94,1.12,2.37,0.74
H31,-4.63,-3.60,0.27,-0.85,-0.33,0.75

**COC[C@H]1C(=O)NC(=O)[C@@H]1[S@](C)=O**

Energy above the relaxed shape: 1.76 eV

atom,x (Å),y (Å),z (Å),Fx (eV/Å),Fy (eV/Å),Fz (eV/Å)
C1,-3.16,1.44,0.39,-0.78,2.45,-4.22
O2,-2.01,0.72,0.04,-1.07,-0.01,0.52
C3,-0.98,1.14,0.85,2.05,-2.92,2.18
C4,0.20,0.10,0.57,-1.30,3.08,-0.89
C5,-0.24,-1.27,0.97,0.07,-0.59,1.93
O6,-0.57,-1.64,2.10,0.43,0.47,-2.30
N7,-0.10,-2.07,-0.15,1.49,4.93,-0.52
C8,0.30,-1.44,-1.31,-0.48,2.96,-2.02
O9,0.45,-1.86,-2.45,-0.17,-0.55,1.93
C10,0.45,0.12,-0.98,3.66,-5.36,4.03
S11,2.23,0.59,-1.30,-1.48,-4.62,-4.39
C12,3.10,-0.84,-0.59,-1.08,-0.76,-0.02
O13,2.45,1.69,-0.48,1.23,4.66,3.88
H14,-3.53,1.37,1.33,-0.42,-0.87,3.13
H15,-3.02,2.57,0.22,0.03,-1.56,0.05
H16,-3.98,1.12,-0.29,0.60,0.14,0.28
H17,-1.19,1.06,1.99,-0.10,0.28,-1.69
H18,-0.63,2.10,0.60,0.33,1.34,-0.20
H19,1.04,0.47,1.15,0.14,-0.29,0.00
H20,-0.32,-2.95,-0.20,-1.51,-6.08,0.09
H21,-0.12,0.74,-1.50,-2.37,2.23,-2.22
H22,4.14,-0.56,-0.60,0.25,-0.03,-0.16
H23,2.90,-1.81,-1.18,0.29,1.50,0.86
H24,2.76,-0.88,0.45,0.21,-0.39,-0.26

**C=CCO/C=C\c1ccc(C(F)(F)F)cc1**

Energy above the relaxed shape: 0.52 eV

atom,x (Å),y (Å),z (Å),Fx (eV/Å),Fy (eV/Å),Fz (eV/Å)
C1,4.53,-2.14,-1.37,-0.63,0.52,-1.04
C2,3.76,-1.07,-1.32,0.05,0.99,1.36
C3,3.45,-0.35,-0.02,-1.01,-1.22,-0.28
O4,2.00,-0.19,0.18,1.60,0.14,-0.27
C5,1.38,-1.35,0.36,-1.38,0.17,0.19
C6,0.04,-1.45,0.49,0.21,0.85,-0.35
C7,-0.95,-0.37,0.39,-2.51,-0.94,0.53
C8,-0.70,0.99,0.16,2.70,-2.40,0.37
C9,-1.66,1.90,0.13,-2.72,3.01,0.06
C10,-3.01,1.56,0.30,0.75,-0.89,-0.16
C11,-4.08,2.57,0.30,-0.98,0.05,-0.78
F12,-4.56,2.81,1.56,0.31,0.23,-1.10
F13,-5.15,2.14,-0.45,0.72,0.43,0.90
F14,-3.68,3.73,-0.27,-0.36,-0.38,0.85
C15,-3.36,0.21,0.48,1.11,0.38,0.37
C16,-2.34,-0.74,0.57,2.13,2.70,-0.97
H17,4.92,-2.56,-0.49,0.55,-0.65,0.84
H18,4.73,-2.56,-2.34,0.26,-0.34,0.03
H19,3.38,-0.60,-2.19,-0.36,0.21,-0.81
H20,3.87,-0.94,0.80,-0.14,0.11,0.21
H21,3.81,0.65,0.06,0.44,0.73,-0.24
H22,1.97,-2.23,0.40,0.64,-0.63,0.04
H23,-0.33,-2.44,0.64,-0.28,-0.43,0.11
H24,0.35,1.23,0.11,0.04,0.51,-0.24
H25,-1.44,2.97,0.01,0.00,-0.84,0.00
H26,-4.36,-0.10,0.64,-0.65,-0.05,-0.04
H27,-2.59,-1.73,0.71,-0.50,-2.27,0.40

**CS/C=C/c1cccc(C(F)(F)F)c1**

Energy above the relaxed shape: 1.48 eV

atom,x (Å),y (Å),z (Å),Fx (eV/Å),Fy (eV/Å),Fz (eV/Å)
C1,-0.96,-1.95,-4.15,0.58,-0.85,0.46
S2,0.13,-0.47,-3.87,-0.68,-0.91,-1.49
C3,-0.02,-0.35,-2.20,-0.69,0.24,4.26
C4,0.91,0.24,-1.36,1.35,-0.92,-5.26
C5,0.82,0.46,0.03,1.22,-0.18,0.52
C6,2.02,0.63,0.71,1.01,0.88,2.85
C7,2.01,0.85,2.15,1.62,-0.92,-4.67
C8,0.82,0.79,2.73,-3.47,0.95,5.54
C9,-0.43,0.64,2.13,4.42,-0.55,-4.48
C10,-1.63,0.75,2.86,-2.84,-2.84,0.05
F11,-1.52,0.40,4.14,0.20,0.08,0.34
F12,-2.53,-0.15,2.30,0.24,0.12,0.49
F13,-2.23,1.88,2.79,-0.62,2.35,0.12
C14,-0.37,0.43,0.68,-1.56,0.84,4.07
H15,-1.96,-1.81,-3.68,0.64,0.20,-0.42
H16,-1.06,-2.09,-5.25,0.16,0.07,1.16
H17,-0.49,-2.86,-3.63,-0.64,1.35,-1.06
H18,-0.95,-0.75,-1.66,1.29,0.61,-1.31
H19,1.92,0.48,-1.90,-1.87,-0.17,1.27
H20,3.01,0.64,0.27,-0.61,-0.07,-0.43
H21,2.93,0.99,2.64,0.45,0.11,0.56
H22,0.74,0.95,3.87,0.48,-0.29,-1.88
H23,-1.30,0.32,0.19,-0.67,-0.10,-0.69

**C=CC[C@H](C=C)OC/C=C\CC**

Energy above the relaxed shape: 7.10 eV

atom,x (Å),y (Å),z (Å),Fx (eV/Å),Fy (eV/Å),Fz (eV/Å)
C1,-1.86,3.73,-1.52,-4.66,6.48,3.90
C2,-1.49,2.52,-1.61,3.91,-3.02,-0.59
C3,0.09,2.20,-1.41,-7.26,-5.78,1.27
C4,0.26,0.98,-0.49,-5.09,1.38,4.10
C5,-0.19,1.55,1.07,-3.24,-2.43,-5.75
C6,0.51,1.72,2.10,6.41,0.94,1.25
O7,1.48,0.53,-0.46,5.16,3.26,-2.72
C8,1.97,-0.64,-0.01,-16.43,-2.15,1.17
C9,1.34,-1.70,-0.93,0.09,-0.46,3.51
C10,0.32,-2.54,-0.56,2.27,0.73,-2.68
C11,-0.53,-2.61,0.67,-1.22,-3.34,-4.81
C12,-0.26,-3.80,1.47,1.82,-5.33,-3.53
H13,-3.11,3.98,-1.46,3.63,-0.62,-0.80
H14,-1.29,4.56,-0.86,-0.87,-1.91,-2.14
H15,-2.20,1.80,-2.00,0.49,-0.44,0.13
H16,0.60,2.99,-1.25,3.46,5.63,1.99
H17,0.40,1.81,-2.25,1.44,-1.56,-4.67
H18,-0.54,0.16,-0.71,1.27,1.44,0.15
H19,-1.27,1.61,1.14,-0.02,0.10,-0.03
H20,1.71,1.75,1.92,-2.80,-0.35,0.92
H21,0.11,2.06,3.00,-0.25,0.34,1.25
H22,2.84,-0.67,0.16,11.56,0.09,1.57
H23,1.35,-0.69,1.01,1.77,-0.83,-1.18
H24,1.94,-1.71,-1.81,-0.15,-0.82,-1.38
H25,0.21,-3.28,-1.37,-0.84,0.13,0.82
H26,-1.60,-2.60,0.32,0.96,0.01,0.55
H27,-0.38,-1.90,1.28,0.88,5.97,3.74
H28,0.92,-4.00,1.77,-3.42,0.73,-0.23
H29,-1.10,-3.99,2.08,0.00,-0.17,1.81
H30,-0.51,-4.73,0.61,1.13,1.98,2.40

**CC#Cc1ccc(OC)cc1**

Energy above the relaxed shape: 1.87 eV

atom,x (Å),y (Å),z (Å),Fx (eV/Å),Fy (eV/Å),Fz (eV/Å)
C1,2.18,3.91,2.02,-1.81,1.18,-3.86
C2,1.62,2.70,1.39,0.57,1.85,1.21
C3,1.11,1.72,0.96,0.36,0.62,0.19
C4,0.55,0.62,0.42,-3.31,-7.07,-3.62
C5,1.15,-0.76,0.44,1.68,3.96,1.66
C6,0.66,-1.91,-0.12,-4.22,5.24,-0.69
C7,-0.64,-1.77,-0.71,2.66,-3.88,0.07
O8,-1.13,-2.95,-1.25,2.81,0.95,2.14
C9,-2.34,-2.92,-1.83,-0.84,-0.44,-3.31
C10,-1.26,-0.59,-0.77,-4.79,-0.13,-2.91
C11,-0.73,0.54,-0.32,4.14,3.97,3.54
H12,2.30,4.71,1.19,-0.17,-1.20,1.51
H13,1.54,4.32,2.77,-0.64,0.27,0.74
H14,3.10,3.70,2.38,2.82,-0.46,1.28
H15,2.12,-0.69,0.99,-0.68,-0.85,-0.55
H16,1.11,-2.76,0.02,2.21,-4.48,0.34
H17,-3.12,-2.59,-1.19,-0.91,0.27,0.56
H18,-2.28,-2.32,-2.77,-0.47,0.13,0.64
H19,-2.49,-3.92,-2.21,-0.52,-0.09,0.36
H20,-2.28,-0.53,-1.34,2.02,-0.12,1.23
H21,-1.18,1.50,-0.34,-0.90,0.26,-0.52